Computed bond strengths (isolated molecules, 298.15 K, ±1.9 kJ/mol)

**NC1CCC(C(=O)O)C1**

| bond | radicals formed | bond dissociation enthalpy (kJ/mol) |
| --- | --- | --- |
| C-N | amino radical ([NH2]) + O=C(O)C1C[CH]CC1 | 354.4 |
| C-C | NC1C[CH]CC1 + O=[C]O | 377.8 |
| C-O | NC1CCC([C]=O)C1 + hydroxyl radical ([OH]) | 455.2 |
| N-H | [NH]C1CCC(C(=O)O)C1 + hydrogen atom ([H]) | 422.2 |
| C-H | N[C]1CCC(C(=O)O)C1 + hydrogen atom ([H]) | 380.6 |
| C-H | NC1[CH]CC(C(=O)O)C1 + hydrogen atom ([H]) | 410.8 |
| C-H | NC1C[CH]C(C(=O)O)C1 + hydrogen atom ([H]) | 398.6 |
| C-H | NC1CC[C](C(=O)O)C1 + hydrogen atom ([H]) | 370.9 |
| O-H | NC1CCC(C([O])=O)C1 + hydrogen atom ([H]) | 451.4 |
| C-H | NC1[CH]C(C(=O)O)CC1 + hydrogen atom ([H]) | 414.5 |

**CN(C)C(=O)CC#N**

| bond | radicals formed | bond dissociation enthalpy (kJ/mol) |
| --- | --- | --- |
| C-N | methyl radical ([CH3]) + C[N]C(=O)CC#N | 374.6 |
| C-N | C[N]C + N#CC[C]=O | 390.3 |
| C-C | CN(C)[C]=O + [CH2]C#N | 319.6 |
| C-C | [CH2]C(=O)N(C)C + [C]#N | 484.3 |
| C-H | [CH2]N(C)C(=O)CC#N + hydrogen atom ([H]) | 390.4 |
| C-H | CN(C)C(=O)[CH]C#N + hydrogen atom ([H]) | 385.0 |

**CC(C)(C)C(F)Cl**

| bond | radicals formed | bond dissociation enthalpy (kJ/mol) |
| --- | --- | --- |
| C-C | methyl radical ([CH3]) + C[C](C)C(F)Cl | 360.9 |
| C-C | tert-butyl radical (C[C](C)C) + F[CH]Cl | 376.8 |
| C-F | CC(C)(C)[CH]Cl + fluorine atom ([F]) | 470.4 |
| C-Cl | CC(C)(C)[CH]F + chlorine atom ([Cl]) | 361.7 |
| C-H | [CH2]C(C)(C)C(F)Cl + hydrogen atom ([H]) | 430.1 |
| C-H | CC(C)(C)[C](F)Cl + hydrogen atom ([H]) | 411.7 |

**COCC=[N+](C)[O-]**

| bond | radicals formed | bond dissociation enthalpy (kJ/mol) |
| --- | --- | --- |
| C-O | methyl radical ([CH3]) + C[N+]([O-])=CC[O] | 350.7 |
| C-O | methoxy radical (C[O]) + [CH2]C=[N+](C)[O-] | 252.2 |
| C-C | [CH2]OC + [CH]=[N+](C)[O-] | 432.2 |
| C-H | [CH2]OCC=[N+](C)[O-] + hydrogen atom ([H]) | 404.8 |
| C-H | CO[CH]C=[N+](C)[O-] + hydrogen atom ([H]) | 310.0 |
| C-H | COC[C]=[N+](C)[O-] + hydrogen atom ([H]) | 478.0 |
| C-H | [CH2][N+]([O-])=CCOC + hydrogen atom ([H]) | 399.6 |

**O=Cc1csc(F)n1**

| bond | radicals formed | bond dissociation enthalpy (kJ/mol) |
| --- | --- | --- |
| C-C | formyl radical ([CH]=O) + Fc1n[c]cs1 | 421.0 |
| C-F | O=Cc1cs[c]n1 + fluorine atom ([F]) | 515.0 |
| C-H | O=[C]c1csc(F)n1 + hydrogen atom ([H]) | 387.7 |
| C-H | O=Cc1[c]sc(F)n1 + hydrogen atom ([H]) | 503.6 |

**Sc1ncco1**

| bond | radicals formed | bond dissociation enthalpy (kJ/mol) |
| --- | --- | --- |
| C-S | sulfanyl radical ([SH]) + [c]1ncco1 | 392.7 |
| S-H | [S]c1ncco1 + hydrogen atom ([H]) | 335.4 |
| C-H | Sc1n[c]co1 + hydrogen atom ([H]) | 498.8 |
| C-H | Sc1nc[c]o1 + hydrogen atom ([H]) | 510.1 |

**C=CN1CCN(S)CC1**

| bond | radicals formed | bond dissociation enthalpy (kJ/mol) |
| --- | --- | --- |
| C-N | vinyl radical ([CH]=C) + SN1CC[N]CC1 | 407.1 |
| N-S | C=CN1CC[N]CC1 + sulfanyl radical ([SH]) | 265.3 |
| C-H | [CH]=CN1CCN(S)CC1 + hydrogen atom ([H]) | 470.1 |
| C-H | C=[C]N1CCN(S)CC1 + hydrogen atom ([H]) | 449.4 |
| C-H | C=CN1[CH]CN(S)CC1 + hydrogen atom ([H]) | 385.8 |
| C-H | C=CN1C[CH]N(S)CC1 + hydrogen atom ([H]) | 405.3 |
| S-H | C=CN1CCN([S])CC1 + hydrogen atom ([H]) | 297.0 |

**COCC(O)CCN**

| bond | radicals formed | bond dissociation enthalpy (kJ/mol) |
| --- | --- | --- |
| C-O | methyl radical ([CH3]) + NCCC(O)C[O] | 344.1 |
| C-O | methoxy radical (C[O]) + [CH2]C(O)CCN | 359.5 |
| C-C | [CH2]OC + NCC[CH]O | 340.0 |
| C-O | COC[CH]CCN + hydroxyl radical ([OH]) | 410.3 |
| C-C | COC[CH]O + [CH2]CN | 367.6 |
| C-C | [CH2]C(O)COC + [CH2]N | 350.9 |
| C-N | [CH2]CC(O)COC + amino radical ([NH2]) | 360.8 |
| C-H | [CH2]OCC(O)CCN + hydrogen atom ([H]) | 399.0 |
| C-H | CO[CH]C(O)CCN + hydrogen atom ([H]) | 401.2 |
| C-H | COC[C](O)CCN + hydrogen atom ([H]) | 383.4 |
| O-H | COCC([O])CCN + hydrogen atom ([H]) | 448.2 |
| C-H | COCC(O)[CH]CN + hydrogen atom ([H]) | 423.2 |
| C-H | COCC(O)C[CH]N + hydrogen atom ([H]) | 387.1 |
| N-H | COCC(O)CC[NH] + hydrogen atom ([H]) | 416.5 |